# Conformers, calculated (gas phase, atoms numbered as in the SMILES, hydrogens last, ±0.4 kJ/mol)

## c1cnc2c(c1)[C@H](CC[C@H]1CCNC[C@H]3SCN[C@@H]3C1)CCC2

conformer	shape	ΔE (kJ/mol)
1	C5-C7-C8-C9 172°; C7-C8-C9-C10 -174°; C8-C9-C10-C11 -69°	0.00
2	C5-C7-C8-C9 63°; C7-C8-C9-C10 62°; C8-C9-C10-C11 64°	0.66
3	C5-C7-C8-C9 177°; C7-C8-C9-C10 -59°; C8-C9-C10-C11 171°	0.76
4	C5-C7-C8-C9 173°; C7-C8-C9-C10 -176°; C8-C9-C10-C11 66°	1.59
5	C5-C7-C8-C9 70°; C7-C8-C9-C10 174°; C8-C9-C10-C11 166°	4.98

## c1cnc2c(c1)[C@H](CC[C@@H]1CCNC[C@H]3SCN[C@H]3C1)CCC2

conformer	shape	ΔE (kJ/mol)
1	C5-C7-C8-C9 169°; C7-C8-C9-C10 176°; C8-C9-C10-C11 -175°	0.00
2	C5-C7-C8-C9 -56°; C7-C8-C9-C10 -179°; C8-C9-C10-C11 -64°	2.18
3	C5-C7-C8-C9 179°; C7-C8-C9-C10 -56°; C8-C9-C10-C11 -56°	3.23
4	C5-C7-C8-C9 174°; C7-C8-C9-C10 -169°; C8-C9-C10-C11 -60°	3.80
5	C5-C7-C8-C9 160°; C7-C8-C9-C10 160°; C8-C9-C10-C11 44°	6.94

## c1cnc2c(c1)[C@H](CC[C@@H]1CCNC[C@H]3SCN[C@@H]3C1)CCC2

conformer	shape	ΔE (kJ/mol)
1	C5-C7-C8-C9 178°; C7-C8-C9-C10 -55°; C8-C9-C10-C11 -55°	0.00
2	C5-C7-C8-C9 -59°; C7-C8-C9-C10 171°; C8-C9-C10-C11 67°	2.74
3	C5-C7-C8-C9 177°; C7-C8-C9-C10 -174°; C8-C9-C10-C11 71°	3.97
4	C5-C7-C8-C9 -34°; C7-C8-C9-C10 -53°; C8-C9-C10-C11 -76°	5.12
5	C5-C7-C8-C9 175°; C7-C8-C9-C10 -168°; C8-C9-C10-C11 -64°	8.09

## C[Si](C)(C)/C(=C\c1cnc(C#CO)nn1)COc1cnnc(N)n1

conformer	shape	ΔE (kJ/mol)
1	C1-Si2-C5-C6 -164°; C5-C6-C7-C8 165°; Si2-C5-C16-O17 178°; C5-C16-O17-C18 180°; C16-O17-C18-C19 180°	0.00
2	C1-Si2-C5-C6 160°; C5-C6-C7-C8 -163°; Si2-C5-C16-O17 -64°; C5-C16-O17-C18 173°; C16-O17-C18-C19 -180°	0.13
3	C1-Si2-C5-C6 155°; C5-C6-C7-C8 -157°; Si2-C5-C16-O17 -57°; C5-C16-O17-C18 -78°; C16-O17-C18-C19 175°	1.12
4	C1-Si2-C5-C6 -78°; C5-C6-C7-C8 -165°; Si2-C5-C16-O17 72°; C5-C16-O17-C18 -166°; C16-O17-C18-C19 178°	2.80
5	C1-Si2-C5-C6 140°; C5-C6-C7-C8 48°; Si2-C5-C16-O17 -159°; C5-C16-O17-C18 75°; C16-O17-C18-C19 -178°	9.54

## CCOc1cccc(N(C[C@H]2OCN[C@H]2SC)C(=O)OC)c1Cl

conformer	shape	ΔE (kJ/mol)
1	C1-C2-O3-C4 180°; C2-O3-C4-C5 1°; C7-C8-N9-C10 -95°; C8-N9-C10-C11 74°; N9-C10-C11-O12 38°	0.00
2	C1-C2-O3-C4 -180°; C2-O3-C4-C5 -1°; C7-C8-N9-C10 -70°; C8-N9-C10-C11 -84°; N9-C10-C11-O12 71°	5.52
3	C1-C2-O3-C4 -179°; C2-O3-C4-C5 -1°; C7-C8-N9-C10 -66°; C8-N9-C10-C11 -84°; N9-C10-C11-O12 63°	8.20
4	C1-C2-O3-C4 77°; C2-O3-C4-C5 6°; C7-C8-N9-C10 -69°; C8-N9-C10-C11 -81°; N9-C10-C11-O12 67°	12.86
5	C1-C2-O3-C4 74°; C2-O3-C4-C5 -103°; C7-C8-N9-C10 88°; C8-N9-C10-C11 -111°; N9-C10-C11-O12 65°	13.69

## CCOc1cccc(N(C[C@H]2OCN[C@@H]2SC)C(=O)OC)c1Cl

conformer	shape	ΔE (kJ/mol)
1	C1-C2-O3-C4 -180°; C2-O3-C4-C5 -1°; C7-C8-N9-C10 96°; C8-N9-C10-C11 -106°; N9-C10-C11-O12 57°	0.00
2	C1-C2-O3-C4 78°; C2-O3-C4-C5 5°; C7-C8-N9-C10 55°; C8-N9-C10-C11 83°; N9-C10-C11-O12 -64°	1.77
3	C1-C2-O3-C4 -180°; C2-O3-C4-C5 -1°; C7-C8-N9-C10 -67°; C8-N9-C10-C11 -80°; N9-C10-C11-O12 61°	2.27
4	C1-C2-O3-C4 -173°; C2-O3-C4-C5 -99°; C7-C8-N9-C10 -58°; C8-N9-C10-C11 -73°; N9-C10-C11-O12 -54°	2.38
5	C1-C2-O3-C4 74°; C2-O3-C4-C5 -106°; C7-C8-N9-C10 -69°; C8-N9-C10-C11 -82°; N9-C10-C11-O12 176°	5.66